Relaxed molecules, computed positions (Å). Atoms in the order of the SMILES, hydrogens last

{"atoms": ["C", "C", "C", "N", "C", "O", "N", "Si", "H", "H", "H", "H", "H", "H", "H", "H"],
 "positions": [[1.995, 2.156, 2.136], [1.918, 1.657, 1.042], [1.826, 1.012, -0.272], [1.095, -0.24, -0.234], [-0.249, -0.226, -0.521], [-0.813, 0.726, -1.036], [-0.948, -1.372, -0.239], [-2.641, -1.394, -0.657], [2.052, 2.609, 3.094], [2.827, 0.834, -0.662], [1.299, 1.661, -0.968], [1.406, -0.913, 0.446], [-0.452, -2.168, 0.123], [-3.39, -0.385, 0.103], [-2.847, -1.215, -2.1], [-3.077, -2.746, -0.257]]}

SMILES: C#CCNC(=O)N[SiH3]

---

{"atoms": ["C", "C", "O", "O", "C", "C", "C", "C", "C", "C", "C", "C", "O", "H", "H", "H", "H", "H", "H", "H", "H", "H", "H", "H", "H", "H", "H", "H", "H"],
 "positions": [[0.144, -1.241, 3.339], [-0.586, -1.06, 2.043], [-1.769, -1.209, 1.875], [0.263, -0.672, 1.067], [-0.323, -0.392, -0.228], [-0.446, -1.683, -1.011], [-1.086, -1.414, -2.367], [-0.42, -0.255, -3.048], [0.348, 0.621, -2.399], [0.591, 0.615, -0.912], [0.427, 2.048, -0.383], [0.565, 2.221, 1.122], [1.788, 1.72, 1.631], [-0.527, -1.671, 4.074], [1.013, -1.88, 3.195], [0.499, -0.271, 3.685], [-1.313, 0.038, -0.062], [0.554, -2.097, -1.15], [-1.036, -2.398, -0.438], [-1.015, -2.304, -2.994], [-2.154, -1.211, -2.247], [-0.571, -0.138, -4.114], [0.817, 1.428, -2.95], [1.623, 0.298, -0.729], [-0.558, 2.419, -0.682], [1.171, 2.675, -0.878], [0.551, 3.284, 1.361], [-0.284, 1.763, 1.639], [1.738, 0.763, 1.559]]}

SMILES: CC(=O)O[C@@H]1CCC=C[C@H]1CCO

---

{"atoms": ["C", "C", "O", "C", "C", "B", "O", "O", "C", "C", "C", "C", "C", "C", "H", "H", "H", "H", "H", "H", "H", "H", "H", "H", "H", "H", "H"],
 "positions": [[0.907, 1.34, -3.142], [0.401, 1.35, -1.726], [-0.718, 1.729, -1.449], [1.358, 0.88, -0.656], [0.691, 0.644, 0.705], [-0.2, 1.895, 1.118], [0.386, 3.124, 1.012], [-1.427, 1.808, 1.703], [-0.005, -0.693, 0.793], [-1.203, -0.958, 0.117], [-1.815, -2.204, 0.216], [-1.25, -3.209, 0.991], [-0.063, -2.959, 1.671], [0.549, -1.715, 1.569], [0.209, 1.857, -3.792], [1.016, 0.305, -3.47], [1.892, 1.802, -3.199], [1.883, -0.011, -1.009], [2.112, 1.669, -0.566], [1.503, 0.624, 1.44], [-0.205, 3.819, 1.305], [-1.761, 0.909, 1.722], [-1.656, -0.185, -0.487], [-2.74, -2.386, -0.315], [-1.73, -4.175, 1.069], [0.387, -3.73, 2.28], [1.473, -1.53, 2.102]]}

SMILES: CC(=O)C[C@@H](B(O)O)c1ccccc1

---

{"atoms": ["C", "C", "C", "C", "O", "S", "C", "O", "O", "H", "H", "H", "H", "H", "H", "H", "H"],
 "positions": [[0.452, -2.179, -0.057], [0.284, -0.861, -0.217], [1.355, 0.117, -0.069], [1.327, 1.404, -0.443], [2.353, 2.271, -0.286], [-1.372, -0.325, -0.584], [-1.862, 0.49, 0.906], [-1.315, 0.659, -1.626], [-2.2, -1.482, -0.741], [1.432, -2.58, 0.164], [-0.38, -2.858, -0.162], [2.268, -0.275, 0.37], [0.477, 1.863, -0.924], [3.095, 1.818, 0.124], [-1.873, -0.237, 1.713], [-1.176, 1.305, 1.113], [-2.863, 0.87, 0.716]]}

SMILES: C=C(/C=C/O)S(C)(=O)=O

---

{"atoms": ["C", "N", "C", "C", "C", "C", "Cl", "C", "C", "C", "H", "H", "H", "H", "H", "H", "H", "H", "H", "H", "H", "H", "H", "H"],
 "positions": [[-0.358, 0.562, 2.446], [0.156, -0.237, 1.356], [0.206, -1.651, 1.688], [-0.286, 0.083, 0.072], [-1.169, 1.076, -0.17], [-1.569, 1.507, -1.527], [-0.802, 3.093, -1.984], [0.33, -0.711, -1.036], [1.819, -0.928, -1.05], [1.194, -0.008, -2.054], [-0.17, 1.616, 2.254], [0.162, 0.277, 3.358], [-1.437, 0.421, 2.602], [0.805, -1.784, 2.587], [-0.796, -2.06, 1.874], [0.665, -2.211, 0.88], [-1.607, 1.629, 0.647], [-1.272, 0.808, -2.299], [-2.635, 1.695, -1.594], [-0.269, -1.529, -1.413], [2.184, -1.884, -1.392], [2.378, -0.48, -0.242], [1.131, -0.338, -3.081], [1.337, 1.053, -1.921]]}

SMILES: CN(C)/C(=C/CCl)C1CC1

---

{"atoms": ["O", "C", "N", "C", "C", "C", "O", "O", "C", "C", "C", "C", "H", "H", "H", "H", "H", "H", "H", "H", "H", "H", "H", "H", "H"],
 "positions": [[2.665, 0.364, 2.021], [2.254, -0.272, 1.066], [0.998, -0.183, 0.572], [0.067, 0.697, 1.261], [0.319, 2.164, 0.956], [-0.054, 2.541, -0.448], [-0.693, 1.864, -1.216], [0.392, 3.769, -0.771], [0.574, -0.998, -0.557], [-0.51, -1.982, -0.217], [-1.95, -1.594, -0.416], [-1.298, -2.571, -1.352], [2.884, -0.982, 0.512], [0.186, 0.542, 2.333], [-0.941, 0.414, 0.973], [-0.273, 2.795, 1.623], [1.362, 2.417, 1.137], [0.088, 3.943, -1.671], [0.228, -0.351, -1.365], [1.461, -1.527, -0.911], [-0.291, -2.639, 0.615], [-2.141, -0.6, -0.796], [-2.681, -1.971, 0.281], [-1.063, -2.225, -2.347], [-1.582, -3.61, -1.284]]}

SMILES: O=CN(CCC(=O)O)CC1CC1